# Computed dissociation curves (isolated molecules, molecules kept rigid in the shapes that they have in contact, zero with the same shapes far apart, ±0.1 kcal/mol)

## acetamide, CC(N)=O and dimethyl ether, COC, H···O

distance (Å): interaction energy (kcal/mol)
1.53: -2.7
1.73: -7.2
1.93: -8.2
2.13: -7.7
2.33: -6.6
2.63: -5.0
2.93: -3.6
3.43: -2.2
3.93: -1.3
4.93: -0.6
5.93: -0.3
7.93: -0.1

## O=C1NC[C@@H]1O and fluorobenzene, Fc1ccccc1, C···C

3.03: -2.3
3.23: -4.7
3.43: -5.2
3.63: -4.9
3.83: -4.3
4.13: -3.3
4.43: -2.5
4.93: -1.6
5.43: -1.0
6.43: -0.5
7.43: -0.3
9.43: -0.1

## NC(=S)CF and bromomethane, CBr, H···Br

2.17: -2.6
2.37: -5.1
2.57: -5.6
2.77: -5.3
2.97: -4.7
3.27: -3.6
3.57: -2.8
4.07: -1.7
4.57: -1.1
5.57: -0.5
6.57: -0.3
8.57: -0.1

## CSC(C)=O and bromomethane, CBr, S···Br

3.60: -2.0
3.80: -4.1
4.00: -4.5
4.20: -4.3
4.40: -3.7
4.70: -2.9
5.00: -2.2
5.50: -1.3
6.00: -0.8
7.00: -0.4
8.00: -0.2
10.00: -0.1

## ClC1C=C1 and formaldehyde, C=O, Cl···H

2.45: -2.2
2.65: -4.0
2.85: -4.4
3.05: -4.2
3.25: -3.7
3.55: -2.9
3.85: -2.2
4.35: -1.3
4.85: -0.9
5.85: -0.4
6.85: -0.2
8.85: -0.1

## NC1=CCCC1 and hydrogen sulfide, S, C···S

3.04: -1.9
3.24: -4.0
3.44: -4.5
3.64: -4.2
3.84: -3.7
4.14: -2.8
4.44: -2.1
4.94: -1.2
5.44: -0.7
6.44: -0.3
7.44: -0.1
9.44: 0.0